Tautomers (calculated, gas phase, 298.15 K, ±3 kJ/mol)

tautomer A	tautomer B	ΔH (A to B) (kJ/mol)	ΔG (A to B) (kJ/mol)
CC(=O)C(C=CN=C(C)O)=CO	CC(=O)NC=CC(C=O)C(C)=O	-40	-45
CC(=O)N=CCC(=CO)C(C)=O	CC(=O)NC=CC(C=O)C(C)=O	-16	-21
CC(=O)N=CCC(C=O)=C(C)O	CC(=O)NC=CC(C=O)C(C)=O	-22	-25
CC(=O)NC=CC(C=O)=C(C)O	CC(=O)NC=CC(C=O)C(C)=O	12	12
C=C(O)N=CCC(=CO)c1ccc(C#N)cc1	CC(=O)NC=CC(C=O)c1ccc(C#N)cc1	-103	-108
CC(=O)N=CCC(=CO)c1ccc(C#N)cc1	CC(=O)NC=CC(C=O)c1ccc(C#N)cc1	-54	-53
C=C(O)NC=CC(=CO)c1ccc(C#N)cc1	CC(=O)NC=CC(C=O)c1ccc(C#N)cc1	-117	-116
CC(O)=NC=CC(C=O)c1ccc(C#N)cc1	CC(=O)NC=CC(C=O)c1ccc(C#N)cc1	-54	-56
C=C(O)OC(C=O)C=COc1ccccc1	CC(=O)OC(C=O)C=COc1ccccc1	-113	-119
C=C(O)OC(C=COc1ccccc1)=CO	CC(=O)OC(C=O)C=COc1ccccc1	-124	-126
CC(=O)OC(C=COc1ccccc1)=CO	CC(=O)OC(C=O)C=COc1ccccc1	-14	-18